**Bond strengths, computed (gas phase, 298.15 K, ±1.8 kJ/mol)**

**OC(F)CCF**

bond,radicals formed,bond dissociation enthalpy (kJ/mol)
C-O,[OH] + F[CH]CCF,441
C-F,O[CH]CCF + [F],493
C-C,O[CH]F + [CH2]CF,391
C-C,[CH2]C(O)F + [CH2]F,394
C-F,[CH2]CC(O)F + [F],474
O-H,[O]C(F)CCF + [H],443
C-H,O[C](F)CCF + [H],415
C-H,OC(F)[CH]CF + [H],428
C-H,OC(F)C[CH]F + [H],423

**OC(F)Cc1ccco1**

bond,radicals formed,bond dissociation enthalpy (kJ/mol)
C-O,[OH] + F[CH]Cc1ccco1,442
C-F,O[CH]Cc1ccco1 + [F],495
C-C,O[CH]F + [CH2]c1ccco1,323
C-C,[CH2]C(O)F + [c]1ccco1,477
O-H,[O]C(F)Cc1ccco1 + [H],443
C-H,O[C](F)Cc1ccco1 + [H],416
C-H,OC(F)[CH]c1ccco1 + [H],368
C-H,OC(F)Cc1[c]cco1 + [H],504
C-H,OC(F)Cc1c[c]co1 + [H],503
C-H,OC(F)Cc1cc[c]o1 + [H],503

**OC(O)CC(F)(F)F**

bond,radicals formed,bond dissociation enthalpy (kJ/mol)
C-O,[OH] + O[CH]CC(F)(F)F,411
C-C,O[CH]O + [CH2]C(F)(F)F,385
C-C,[CH2]C(O)O + F[C](F)F,419
C-F,OC(O)C[C](F)F + [F],530
O-H,[O]C(O)CC(F)(F)F + [H],448
C-H,O[C](O)CC(F)(F)F + [H],395
C-H,OC(O)[CH]C(F)(F)F + [H],434

**OC(O)CCF**

bond,radicals formed,bond dissociation enthalpy (kJ/mol)
C-O,[OH] + O[CH]CCF,416
C-C,O[CH]O + [CH2]CF,389
C-C,[CH2]C(O)O + [CH2]F,394
C-F,[CH2]CC(O)O + [F],475
O-H,[O]C(O)CCF + [H],445
C-H,O[C](O)CCF + [H],397
C-H,OC(O)[CH]CF + [H],427
C-H,OC(O)C[CH]F + [H],420

**OC(O)COc1ccccc1**

bond,radicals formed,bond dissociation enthalpy (kJ/mol)
C-O,[OH] + O[CH]COc1ccccc1,413
C-C,O[CH]O + [CH2]Oc1ccccc1,371
C-O,[CH2]C(O)O + [O]c1ccccc1,282
C-O,[O]CC(O)O + [c]1ccccc1,423
O-H,[O]C(O)COc1ccccc1 + [H],447
C-H,O[C](O)COc1ccccc1 + [H],398
C-H,OC(O)[CH]Oc1ccccc1 + [H],408
C-H,OC(O)COc1[c]cccc1 + [H],471
C-H,OC(O)COc1c[c]ccc1 + [H],471
C-H,OC(O)COc1cc[c]cc1 + [H],476

**OC(O)C[SiH3]**

bond,radicals formed,bond dissociation enthalpy (kJ/mol)
C-O,[OH] + O[CH]C[SiH3],415
C-C,O[CH]O + [CH2][SiH3],372
C-Si,[CH2]C(O)O + [SiH3],366
O-H,[O]C(O)C[SiH3] + [H],445
C-H,O[C](O)C[SiH3] + [H],404
C-H,OC(O)[CH][SiH3] + [H],414
Si-H,OC(O)C[SiH2] + [H],387

**OC(O)Cc1ccccc1**

bond,radicals formed,bond dissociation enthalpy (kJ/mol)
C-O,[OH] + O[CH]Cc1ccccc1,419
C-C,O[CH]O + [CH2]c1ccccc1,335
C-C,[CH2]C(O)O + [c]1ccccc1,439
O-H,[O]C(O)Cc1ccccc1 + [H],446
C-H,O[C](O)Cc1ccccc1 + [H],405
C-H,OC(O)[CH]c1ccccc1 + [H],379
C-H,OC(O)Cc1[c]cccc1 + [H],471
C-H,OC(O)Cc1c[c]ccc1 + [H],471
C-H,OC(O)Cc1cc[c]cc1 + [H],472

**OC([SiH3])CBr**

bond,radicals formed,bond dissociation enthalpy (kJ/mol)
C-O,[OH] + [SiH3][CH]CBr,369
C-Si,O[CH]CBr + [SiH3],311
C-C,O[CH][SiH3] + [CH2]Br,344
C-Br,[CH2]C(O)[SiH3] + [Br],295
O-H,[O]C([SiH3])CBr + [H],416
C-H,O[C]([SiH3])CBr + [H],365
Si-H,OC([SiH2])CBr + [H],389
C-H,OC([SiH3])[CH]Br + [H],417